Electron affinities of radicals (computed, gas phase, 298.15 K, ±0.5 kcal/mol)

radical                    anion                       electron affinity (kcal/mol)
CS(=O)(=O)[CH]C(O)CC1CC1   CS(=O)(=O)[CH-]C(O)CC1CC1   56.1
[CH2]S(=O)(=O)CC(O)CC1CC1  [CH2-]S(=O)(=O)CC(O)CC1CC1  58.5
CS(=O)(=O)CC([O])CC1CC1    CS(=O)(=O)CC([O-])CC1CC1    67.1